Heats of reaction, computed (gas phase, 298.15 K, ±0.02 eV)

| reaction | type | ΔH (eV) |
| --- | --- | --- |
| NC(=O)C1=CC(F)C1 + hydrogen bromide (Br) ⇌ NC(=O)C1(Br)CC(F)C1 | addition of hydrogen bromide to the C=C bond | -0.970 |
| NC1=CC([N+](=O)[O-])C1 + water (O) ⇌ NC1(O)CC([N+](=O)[O-])C1 | addition of water to the C=C bond | -0.645 |
| NC1C=CC1 + hydrogen chloride (Cl) ⇌ NC1CCC1Cl | addition of hydrogen chloride to the C=C bond | -0.962 |
| NCC1C=C(CCl)C1 + chlorine (ClCl) ⇌ NCC1C=C(C(Cl)Cl)C1 + hydrogen chloride (Cl) | chlorination of a saturated carbon | -1.159 |